Electron affinities of radicals, calculated (gas phase, 298.15 K, ±1.8 kJ/mol)

radical,anion,electron affinity (kJ/mol)
FC1=C[N]N=N1,Fc1c[n-]nn1,343.4